# Weakest bonds of unstable molecules (computed, isolated molecules, 298.15 K, ±0.5 kcal/mol)

| molecule | weakest bond | bond dissociation enthalpy (kcal/mol) |
| --- | --- | --- |
| N#CCC(O)CC(=O)OO | O-O | 47.2 |
| CC(O[N+](=O)[O-])c1ccco1 | N-O | 42.6 |
| O=C(O)N(Cc1ccccc1)[N+](=O)[O-] | N-N | 48.1 |